**Conformers (calculated, isolated molecules, atoms numbered as in the SMILES, hydrogens last, machine-learned potential, ±0.004 eV)**

COC(=O)[C@@](C)(OC(N)=O)[C@]1(OC)OCO[C@@H]1N(NCN)P(C)C:

| conformer | shape | ΔE (eV) |
| --- | --- | --- |
| 1 | C1-O2-C3-O4 12°; O2-C3-C5-C6 -65°; C3-C5-O7-C8 41°; C5-O7-C8-N9 167°; O7-C8-N9-H31 -170° | 0.000 |
| 2 | C1-O2-C3-O4 3°; O2-C3-C5-C6 17°; C3-C5-O7-C8 -58°; C5-O7-C8-N9 -176°; O7-C8-N9-H31 18° | 0.064 |
| 3 | C1-O2-C3-O4 0°; O2-C3-C5-C6 12°; C3-C5-O7-C8 -50°; C5-O7-C8-N9 -177°; O7-C8-N9-H31 -16° | 0.077 |
| 4 | C1-O2-C3-O4 -3°; O2-C3-C5-C6 -160°; C3-C5-O7-C8 -48°; C5-O7-C8-N9 174°; O7-C8-N9-H31 -23° | 0.106 |
| 5 | C1-O2-C3-O4 13°; O2-C3-C5-C6 5°; C3-C5-O7-C8 -49°; C5-O7-C8-N9 -178°; O7-C8-N9-H31 169° | 0.111 |

COC(=O)[C@@](C)(Oc1cnc(CO)[nH]1)[C@@H](C)[C@@H](O)CC=O:

| conformer | shape | ΔE (eV) |
| --- | --- | --- |
| 1 | C1-O2-C3-O4 -6°; O2-C3-C5-C6 76°; C3-C5-O7-C8 64°; C5-O7-C8-C9 104°; N10-C11-C12-O13 -4°; hydrogen bond O13-H···N10 2.07 Å; hydrogen bond N14-H···O4 2.01 Å | 0.000 |
| 2 | C1-O2-C3-O4 -1°; O2-C3-C5-C6 82°; C3-C5-O7-C8 -86°; C5-O7-C8-C9 -109°; N10-C11-C12-O13 100°; hydrogen bond N14-H···O4 2.02 Å | 0.065 |
| 3 | C1-O2-C3-O4 0°; O2-C3-C5-C6 8°; C3-C5-O7-C8 83°; C5-O7-C8-C9 143°; N10-C11-C12-O13 -117°; hydrogen bond O13-H···O21 2.15 Å; hydrogen bond N14-H···O4 1.96 Å | 0.068 |
| 4 | C1-O2-C3-O4 2°; O2-C3-C5-C6 7°; C3-C5-O7-C8 -59°; C5-O7-C8-C9 88°; N10-C11-C12-O13 137°; hydrogen bond O18-H···O21 2.12 Å | 0.099 |
| 5 | C1-O2-C3-O4 -1°; O2-C3-C5-C6 110°; C3-C5-O7-C8 46°; C5-O7-C8-C9 55°; N10-C11-C12-O13 135°; hydrogen bond O18-H···O21 2.07 Å | 0.171 |

COC(=O)[C@@](C)(Oc1cnc(CO)[nH]1)[C@H](C)[C@@H](O)CC=O:

| conformer | shape | ΔE (eV) |
| --- | --- | --- |
| 1 | C1-O2-C3-O4 -1°; O2-C3-C5-C6 53°; C3-C5-O7-C8 -76°; C5-O7-C8-C9 -107°; N10-C11-C12-O13 -161°; hydrogen bond N14-H···O4 2.14 Å; hydrogen bond O18-H···O21 2.05 Å | 0.000 |
| 2 | C1-O2-C3-O4 0°; O2-C3-C5-C6 -146°; C3-C5-O7-C8 174°; C5-O7-C8-C9 86°; N10-C11-C12-O13 -95°; hydrogen bond N14-H···O18 2.05 Å | 0.081 |
| 3 | C1-O2-C3-O4 -5°; O2-C3-C5-C6 64°; C3-C5-O7-C8 -80°; C5-O7-C8-C9 -109°; N10-C11-C12-O13 93°; hydrogen bond N14-H···O4 2.04 Å | 0.156 |
| 4 | C1-O2-C3-O4 4°; O2-C3-C5-C6 -67°; C3-C5-O7-C8 55°; C5-O7-C8-C9 -1°; N10-C11-C12-O13 130° | 0.191 |
| 5 | C1-O2-C3-O4 -1°; O2-C3-C5-C6 48°; C3-C5-O7-C8 -66°; C5-O7-C8-C9 8°; N10-C11-C12-O13 -3°; hydrogen bond O13-H···N10 2.07 Å | 0.220 |

COC(=O)[C@@](C)(Oc1cnc(CO)[nH]1)[C@H](C)[C@H](O)CC=O:

| conformer | shape | ΔE (eV) |
| --- | --- | --- |
| 1 | C1-O2-C3-O4 -1°; O2-C3-C5-C6 61°; C3-C5-O7-C8 -80°; C5-O7-C8-C9 -105°; N10-C11-C12-O13 -156°; hydrogen bond N14-H···O4 2.14 Å; hydrogen bond O18-H···O21 2.10 Å | 0.000 |
| 2 | C1-O2-C3-O4 6°; O2-C3-C5-C6 180°; C3-C5-O7-C8 -51°; C5-O7-C8-C9 -92°; N10-C11-C12-O13 128°; hydrogen bond O18-H···O21 2.10 Å | 0.029 |
| 3 | C1-O2-C3-O4 1°; O2-C3-C5-C6 71°; C3-C5-O7-C8 -84°; C5-O7-C8-C9 -106°; N10-C11-C12-O13 4°; hydrogen bond O13-H···N10 2.06 Å; hydrogen bond N14-H···O4 2.06 Å | 0.143 |
| 4 | C1-O2-C3-O4 -3°; O2-C3-C5-C6 87°; C3-C5-O7-C8 -151°; C5-O7-C8-C9 89°; N10-C11-C12-O13 129°; hydrogen bond N14-H···O21 1.94 Å | 0.176 |
| 5 | C1-O2-C3-O4 -5°; O2-C3-C5-C6 34°; C3-C5-O7-C8 87°; C5-O7-C8-C9 114°; N10-C11-C12-O13 -85°; hydrogen bond N14-H···O4 1.99 Å | 0.178 |

COC(=O)[C@@](C)(SC1CCCCC1)c1ccccn1:

| conformer | shape | ΔE (eV) |
| --- | --- | --- |
| 1 | C1-O2-C3-O4 -1°; O2-C3-C5-C6 -6°; C3-C5-S7-C8 50°; C5-S7-C8-C9 -177°; C3-C5-C14-C15 -150°; S7 on C8 equatorial | 0.000 |
| 2 | C1-O2-C3-O4 -6°; O2-C3-C5-C6 54°; C3-C5-S7-C8 84°; C5-S7-C8-C9 165°; C3-C5-C14-C15 162°; S7 on C8 equatorial | 0.051 |
| 3 | C1-O2-C3-O4 0°; O2-C3-C5-C6 -25°; C3-C5-S7-C8 -54°; C5-S7-C8-C9 96°; C3-C5-C14-C15 -63°; S7 on C8 equatorial | 0.063 |
| 4 | C1-O2-C3-O4 1°; O2-C3-C5-C6 -1°; C3-C5-S7-C8 -165°; C5-S7-C8-C9 175°; C3-C5-C14-C15 -64°; S7 on C8 equatorial | 0.067 |

COC(=O)[C@@](C)(c1ncns1)c1cccc(F)c1[C@@](C)(CCl)OC:

| conformer | shape | ΔE (eV) |
| --- | --- | --- |
| 1 | C1-O2-C3-O4 -6°; O2-C3-C5-C6 94°; C3-C5-C7-N8 155°; C3-C5-C12-C13 120°; C16-C18-C19-C20 -58° | 0.000 |
| 2 | C1-O2-C3-O4 5°; O2-C3-C5-C6 -80°; C3-C5-C7-N8 150°; C3-C5-C12-C13 119°; C16-C18-C19-C20 -61° | 0.095 |
| 3 | C1-O2-C3-O4 -2°; O2-C3-C5-C6 -73°; C3-C5-C7-N8 -43°; C3-C5-C12-C13 121°; C16-C18-C19-C20 -63° | 0.209 |
| 4 | C1-O2-C3-O4 4°; O2-C3-C5-C6 155°; C3-C5-C7-N8 50°; C3-C5-C12-C13 -132°; C16-C18-C19-C20 -59° | 0.219 |